## Reaction thermochemistry, calculated (gas phase, 298.15 K, ±2 kJ/mol)

reaction: reaction enthalpy (kJ/mol) | Gibbs energy of reaction (kJ/mol)
- O=S(=O)(CO)NCBr + hydrogen chloride, Cl -> O=S(=O)(CO)NCCl + hydrogen bromide, Br: 7.8 | 7.4
- O=S(=O)(CO)NCBr -> O=CS(=O)(=O)NCBr + hydrogen, [H][H]: 118.0 | 78.3